Bond lengths and angles of CP(C)c1cc(Sc2nnsn2)cc2cc(C(F)(F)F)ccc12, computed (isolated molecules, atoms numbered as in the SMILES, hydrogens last)

bond,length (Å)
C1-P2,1.831
P2-C3,1.842
P2-C4,1.835
C4:C5,1.374
C5:C6,1.416
C6-S7,1.769
S7-C8,1.746
C8:N9,1.379
N9:N10,1.290
N10:S11,1.656
S11:N12,1.623
C6:C13,1.368
C13:C14,1.417
C14:C15,1.416
C15:C16,1.368
C16-C17,1.498
C17-F18,1.340
C17-F19,1.334
C17-F20,1.340
C16:C21,1.412
C21:C22,1.369
C22:C23,1.419
C23:C4,1.435
N12:C8,1.316
C23:C14,1.419

angle,value (degrees)
C1-P2-C3,98.7
C1-P2-C4,101.8
C3-P2-C4,98.7
P2-C4-C5,122.4
P2-C4-C23,118.9
C5-C4-C23,118.7
C4-C5-C6,121.4
C5-C6-S7,120.1
C5-C6-C13,120.8
S7-C6-C13,119.1
C6-S7-C8,100.4
S7-C8-N9,116.4
S7-C8-N12,126.1
N9-C8-N12,117.5